**Conformers, computed (isolated molecules, atoms numbered as in the SMILES, hydrogens last, machine-learned potential, ±0.004 eV)**

CSC[C@@H](C=O)NC(C)=O

conformer,shape,energy above the lowest (eV)
1,C1-S2-C3-C4 79°; S2-C3-C4-C5 74°; C3-C4-C5-O6 124°; C3-C4-N7-C8 77°; C4-N7-C8-C9 175°,0.000
2,C1-S2-C3-C4 -85°; S2-C3-C4-C5 -58°; C3-C4-C5-O6 132°; C3-C4-N7-C8 72°; C4-N7-C8-C9 174°,0.032
3,C1-S2-C3-C4 85°; S2-C3-C4-C5 -66°; C3-C4-C5-O6 122°; C3-C4-N7-C8 71°; C4-N7-C8-C9 -178°,0.056
4,C1-S2-C3-C4 175°; S2-C3-C4-C5 -61°; C3-C4-C5-O6 130°; C3-C4-N7-C8 73°; C4-N7-C8-C9 177°,0.064
5,C1-S2-C3-C4 171°; S2-C3-C4-C5 65°; C3-C4-C5-O6 120°; C3-C4-N7-C8 78°; C4-N7-C8-C9 173°,0.080

Nc1nc(Cl)cc2c1[C@@H](S[C@@]13CCCCN[C@@H]1OCC3)CCCC2

conformer,shape,energy above the lowest (eV)
1,H25-N1-C2-N3 -17°; C8-C9-S10-C11 -68°; C9-S10-C11-C12 -50°,0.000
2,H25-N1-C2-N3 -155°; C8-C9-S10-C11 -76°; C9-S10-C11-C12 -179°,0.017
3,H25-N1-C2-N3 -155°; C8-C9-S10-C11 -78°; C9-S10-C11-C12 -179°,0.018
4,H25-N1-C2-N3 -14°; C8-C9-S10-C11 -90°; C9-S10-C11-C12 56°,0.031
5,H25-N1-C2-N3 -146°; C8-C9-S10-C11 -62°; C9-S10-C11-C12 -56°,0.062

CC[C@@H]1CC[C@H]2CC[C@@]2(Cc2cccc([C@@H](C)C(F)(F)F)c2)N1

conformer,shape,energy above the lowest (eV)
1,C1-C2-C3-C4 -174°; C8-C9-C10-C11 -171°; C9-C10-C11-C12 89°; C14-C15-C16-C17 126°; C15-C16-C18-F19 54°,0.000
2,C1-C2-C3-C4 -63°; C8-C9-C10-C11 -168°; C9-C10-C11-C12 91°; C14-C15-C16-C17 138°; C15-C16-C18-F19 177°,0.023
3,C1-C2-C3-C4 61°; C8-C9-C10-C11 66°; C9-C10-C11-C12 85°; C14-C15-C16-C17 127°; C15-C16-C18-F19 -66°,0.150
4,C1-C2-C3-C4 61°; C8-C9-C10-C11 -48°; C9-C10-C11-C12 -92°; C14-C15-C16-C17 -49°; C15-C16-C18-F19 55°,0.154
5,C1-C2-C3-C4 -64°; C8-C9-C10-C11 75°; C9-C10-C11-C12 107°; C14-C15-C16-C17 -55°; C15-C16-C18-F19 173°; C2 on C3 axial; C7 on C6 axial; C8 on C9 axial; C10 on C9 axial,0.162

CC[C@@H]1CC[C@H]2CC[C@@]2(Cc2cccc([C@H](C)C(F)(F)F)c2)N1

conformer,shape,energy above the lowest (eV)
1,C1-C2-C3-C4 -174°; C8-C9-C10-C11 -169°; C9-C10-C11-C12 -90°; C14-C15-C16-C17 49°; C15-C16-C18-F19 -175°,0.000
2,C1-C2-C3-C4 63°; C8-C9-C10-C11 -168°; C9-C10-C11-C12 90°; C14-C15-C16-C17 59°; C15-C16-C18-F19 68°,0.009
3,C1-C2-C3-C4 -65°; C8-C9-C10-C11 64°; C9-C10-C11-C12 -99°; C14-C15-C16-C17 51°; C15-C16-C18-F19 -55°,0.080
4,C1-C2-C3-C4 -65°; C8-C9-C10-C11 -48°; C9-C10-C11-C12 89°; C14-C15-C16-C17 39°; C15-C16-C18-F19 65°,0.082
5,C1-C2-C3-C4 56°; C8-C9-C10-C11 -173°; C9-C10-C11-C12 91°; C14-C15-C16-C17 52°; C15-C16-C18-F19 -174°,0.092

O=[N+]([O-])C/N=C/CF

conformer,shape,energy above the lowest (eV)
1,O1-N2-C4-N5 -137°; N2-C4-N5-C6 -105°; N5-C6-C7-F8 146°,0.000
2,O1-N2-C4-N5 47°; N2-C4-N5-C6 -124°; N5-C6-C7-F8 -153°,0.016
3,O1-N2-C4-N5 -134°; N2-C4-N5-C6 -105°; N5-C6-C7-F8 1°,0.081

C=CCC(=O)CC(C)=O

conformer,shape,energy above the lowest (eV)
1,C1-C2-C3-C4 -113°; C2-C3-C4-O5 -102°; C3-C4-C6-C7 86°; C4-C6-C7-C8 89°,0.000
2,C1-C2-C3-C4 127°; C2-C3-C4-O5 10°; C3-C4-C6-C7 88°; C4-C6-C7-C8 88°,0.004
3,C1-C2-C3-C4 114°; C2-C3-C4-O5 73°; C3-C4-C6-C7 55°; C4-C6-C7-C8 83°,0.018
4,C1-C2-C3-C4 106°; C2-C3-C4-O5 -116°; C3-C4-C6-C7 85°; C4-C6-C7-C8 91°,0.035
5,C1-C2-C3-C4 -114°; C2-C3-C4-O5 -102°; C3-C4-C6-C7 76°; C4-C6-C7-C8 168°,0.037